Molecules relaxed and distorted: calculated positions (Å); atoms in the order of the SMILES, hydrogens last

CC/C=C\[C@H]1C[C@@H]1S

26.4 kcal/mol higher:
Positions:
C1 -1.032 1.955 -1.287
C2 0.363 1.355 -1.111
C3 0.814 1.415 0.315
C4 0.996 0.355 1.109
C5 0.665 -0.979 0.817
C6 0.301 -2.080 1.638
C7 -0.602 -1.593 0.537
S8 -1.008 -2.758 -0.742
H9 -1.332 1.952 -2.334
H10 -1.768 1.387 -0.719
H11 -1.059 2.985 -0.932
H12 0.369 0.324 -1.461
H13 1.070 1.908 -1.734
H14 0.979 2.404 0.729
H15 1.308 0.514 2.135
H16 1.492 -1.423 -0.082
H17 0.068 -1.750 2.640
H18 0.686 -3.085 1.559
H19 -1.400 -0.927 0.830
H20 -1.045 -1.886 -1.759

Relaxed:
Positions:
C1 -1.032 1.955 -1.287
C2 0.363 1.355 -1.111
C3 0.814 1.415 0.315
C4 0.996 0.355 1.109
C5 0.803 -1.053 0.667
C6 0.301 -2.080 1.638
C7 -0.602 -1.593 0.537
S8 -1.008 -2.758 -0.742
H9 -1.332 1.952 -2.334
H10 -1.768 1.387 -0.719
H11 -1.059 2.985 -0.932
H12 0.369 0.324 -1.461
H13 1.070 1.908 -1.734
H14 0.979 2.404 0.729
H15 1.308 0.514 2.135
H16 1.492 -1.423 -0.082
H17 0.068 -1.750 2.640
H18 0.686 -3.085 1.559
H19 -1.400 -0.927 0.830
H20 -1.045 -1.886 -1.759

C/N=C/C1CC1

Relaxed:
Positions:
C1 -1.639 -0.980 -2.014
N2 -0.383 -0.408 -1.572
C3 -0.274 -0.147 -0.335
C4 0.947 0.427 0.242
C5 0.808 1.358 1.424
C6 1.356 -0.018 1.627
H7 -1.448 -1.952 -2.465
H8 -2.069 -0.344 -2.786
H9 -2.368 -1.101 -1.203
H10 -1.096 -0.346 0.370
H11 1.732 0.632 -0.470
H12 1.489 2.193 1.476
H13 -0.192 1.559 1.777
H14 2.412 -0.129 1.814
H15 0.725 -0.745 2.117

118.4 kcal/mol higher:
Positions:
C1 -1.618 -0.825 -2.119
N2 -0.339 -0.379 -1.627
C3 -0.367 -0.007 -0.365
C4 0.698 0.411 0.339
C5 0.873 1.515 1.323
C6 1.302 -0.018 1.642
H7 -1.488 -2.016 -2.264
H8 -2.137 -0.282 -2.949
H9 -2.445 -1.203 -1.042
H10 -1.151 -0.232 0.519
H11 1.635 0.461 -0.581
H12 1.408 2.300 1.515
H13 -0.293 1.670 1.831
H14 2.516 -0.028 1.641
H15 0.648 -0.737 2.033

CC(=O)O[C@H](O)COP(=O)(O)O

12.1 kcal/mol higher:
Positions:
C1 2.801 1.619 -1.442
C2 2.195 0.328 -0.999
O3 2.509 -0.771 -1.397
O4 1.235 0.518 -0.076
C5 0.677 -0.690 0.455
O6 0.026 -1.423 -0.534
C7 -0.308 -0.299 1.529
O8 -1.390 0.442 0.984
P9 -2.744 -0.313 0.617
O10 -3.053 -1.405 1.529
O11 -3.860 0.854 0.661
O12 -2.621 -0.636 -0.911
H13 3.455 1.441 -2.288
H14 3.369 2.046 -0.618
H15 2.016 2.325 -1.704
H16 1.495 -1.271 0.887
H17 0.718 -1.741 -1.128
H18 0.195 0.343 2.248
H19 -0.675 -1.197 2.025
H20 -4.361 0.830 1.342
H21 -1.743 -1.009 -1.090

Relaxed:
Positions:
C1 2.801 1.619 -1.442
C2 2.195 0.328 -0.999
O3 2.509 -0.771 -1.397
O4 1.235 0.518 -0.076
C5 0.677 -0.690 0.455
O6 0.026 -1.423 -0.534
C7 -0.308 -0.299 1.529
O8 -1.390 0.442 0.984
P9 -2.744 -0.313 0.617
O10 -3.053 -1.405 1.529
O11 -3.792 0.858 0.568
O12 -2.621 -0.636 -0.911
H13 3.455 1.441 -2.288
H14 3.369 2.046 -0.618
H15 2.016 2.325 -1.704
H16 1.495 -1.271 0.887
H17 0.718 -1.741 -1.128
H18 0.195 0.343 2.248
H19 -0.675 -1.197 2.025
H20 -4.361 0.830 1.342
H21 -1.743 -1.009 -1.090

O=[N+]([O-])c1ccc(CCc2ccncc2)cc1

Relaxed:
Positions:
O1 4.309 0.925 -2.602
N2 4.006 0.337 -1.575
O3 4.690 -0.521 -1.035
C4 2.729 0.686 -0.941
C5 2.367 0.050 0.234
C6 1.158 0.389 0.825
C7 0.323 1.351 0.254
C8 -1.010 1.673 0.865
C9 -2.155 0.893 0.192
C10 -1.988 -0.591 0.346
C11 -1.448 -1.376 -0.667
C12 -1.264 -2.736 -0.450
N13 -1.575 -3.357 0.690
C14 -2.093 -2.598 1.660
C15 -2.316 -1.232 1.539
C16 0.723 1.971 -0.932
C17 1.927 1.646 -1.540
H18 3.022 -0.692 0.665
H19 0.856 -0.103 1.739
H20 -0.995 1.436 1.929
H21 -1.211 2.741 0.769
H22 -2.190 1.151 -0.867
H23 -3.101 1.205 0.638
H24 -1.168 -0.936 -1.615
H25 -0.845 -3.359 -1.230
H26 -2.346 -3.111 2.579
H27 -2.744 -0.680 2.366
H28 0.086 2.720 -1.383
H29 2.251 2.120 -2.453

91.9 kcal/mol higher:
Positions:
O1 4.309 0.925 -2.602
N2 3.802 0.594 -1.737
O3 4.690 -0.521 -1.035
C4 2.729 0.686 -0.941
C5 2.367 0.050 0.234
C6 1.158 0.389 0.825
C7 0.323 1.351 0.254
C8 -1.010 1.673 0.865
C9 -2.155 0.893 0.192
C10 -1.988 -0.591 0.346
C11 -1.448 -1.376 -0.667
C12 -1.264 -2.736 -0.450
N13 -1.575 -3.357 0.690
C14 -2.093 -2.598 1.660
C15 -2.316 -1.232 1.539
C16 0.723 1.971 -0.932
C17 1.927 1.646 -1.540
H18 3.022 -0.692 0.665
H19 0.856 -0.103 1.739
H20 -0.995 1.436 1.929
H21 -1.211 2.741 0.769
H22 -2.190 1.151 -0.867
H23 -3.101 1.205 0.638
H24 -1.168 -0.936 -1.615
H25 -0.845 -3.359 -1.230
H26 -2.346 -3.111 2.579
H27 -2.744 -0.680 2.366
H28 0.086 2.720 -1.383
H29 2.251 2.120 -2.453

C#Cc1cccc(/C=C/P(C)C)c1

Relaxed:
Positions:
C1 0.211 4.339 2.396
C2 0.737 3.513 1.692
C3 1.364 2.534 0.855
C4 2.683 2.718 0.424
C5 3.278 1.768 -0.392
C6 2.566 0.638 -0.783
C7 1.251 0.435 -0.359
C8 0.547 -0.778 -0.795
C9 -0.662 -1.196 -0.394
P10 -1.394 -2.725 -1.034
C11 -1.895 -3.493 0.561
C12 -3.037 -2.071 -1.540
C13 0.658 1.398 0.461
H14 -0.251 5.066 3.017
H15 3.224 3.601 0.731
H16 4.296 1.907 -0.727
H17 3.034 -0.100 -1.421
H18 1.084 -1.390 -1.512
H19 -1.229 -0.619 0.335
H20 -2.444 -2.794 1.194
H21 -1.010 -3.836 1.094
H22 -2.528 -4.357 0.359
H23 -3.696 -2.907 -1.772
H24 -2.928 -1.464 -2.436
H25 -3.495 -1.469 -0.754
H26 -0.362 1.279 0.798

48.4 kcal/mol higher:
Positions:
C1 0.223 4.314 2.411
C2 0.722 3.512 1.651
C3 1.254 2.589 0.897
C4 2.617 2.766 0.415
C5 3.320 1.747 -0.424
C6 2.616 0.681 -0.813
C7 1.240 0.444 -0.350
C8 0.535 -0.778 -0.747
C9 -0.642 -1.194 -0.399
P10 -1.413 -2.758 -1.066
C11 -1.816 -3.454 0.535
C12 -3.009 -2.005 -1.514
C13 0.718 1.417 0.479
H14 -0.261 5.094 3.059
H15 3.278 3.636 0.767
H16 4.228 1.883 -0.843
H17 2.936 -0.064 -1.421
H18 1.037 -1.349 -1.523
H19 -1.294 -0.711 0.345
H20 -2.433 -2.761 1.164
H21 -1.023 -3.807 1.051
H22 -2.580 -4.346 0.427
H23 -3.635 -2.948 -1.823
H24 -2.946 -1.380 -2.415
H25 -3.502 -1.409 -0.778
H26 -0.370 1.281 0.746

CP(C)c1nccc(-c2ccco2)n1

95.8 kcal/mol higher:
Positions:
C1 2.433 1.207 1.328
P2 1.061 2.305 1.227
C3 1.761 3.590 0.059
C4 -0.085 1.383 0.131
N5 -0.754 2.111 -0.722
C6 -1.635 1.508 -1.439
C7 -1.904 0.139 -1.402
C8 -1.077 -0.554 -0.453
C9 -1.198 -1.975 -0.135
C10 -0.591 -2.814 0.715
C11 -1.023 -4.071 0.528
C12 -2.014 -3.975 -0.444
O13 -2.015 -2.672 -0.838
N14 0.016 0.151 0.379
H15 3.408 1.629 1.846
H16 2.368 0.383 1.726
H17 2.822 0.831 0.356
H18 0.993 4.271 -0.351
H19 2.354 3.055 -0.907
H20 2.667 4.023 0.449
H21 -2.229 2.052 -2.239
H22 -2.508 -0.428 -1.865
H23 0.335 -2.492 1.502
H24 -0.739 -4.981 0.994
H25 -2.566 -4.742 -0.943

Relaxed:
Positions:
C1 2.503 1.166 1.335
P2 1.143 2.388 1.207
C3 1.833 3.539 -0.040
C4 -0.015 1.448 0.141
N5 -0.742 2.157 -0.736
C6 -1.636 1.467 -1.446
C7 -1.823 0.103 -1.302
C8 -1.024 -0.536 -0.357
C9 -1.123 -1.961 -0.100
C10 -0.461 -2.783 0.759
C11 -1.001 -4.088 0.555
C12 -1.946 -3.957 -0.409
O13 -2.036 -2.668 -0.823
N14 -0.119 0.135 0.368
H15 3.344 1.642 1.837
H16 2.173 0.322 1.934
H17 2.823 0.806 0.357
H18 1.047 4.213 -0.375
H19 2.241 3.012 -0.903
H20 2.621 4.127 0.430
H21 -2.224 2.035 -2.157
H22 -2.550 -0.440 -1.885
H23 0.311 -2.477 1.443
H24 -0.726 -4.998 1.057
H25 -2.610 -4.650 -0.890

C/C=N\C[SiH3]

Relaxed:
Positions:
C1 -0.794 -0.724 -1.589
C2 0.458 0.106 -1.512
N3 1.199 0.285 -0.491
C4 0.819 -0.337 0.765
Si5 -0.077 0.935 1.824
H6 -1.523 -0.410 -0.842
H7 -0.574 -1.777 -1.410
H8 -1.250 -0.635 -2.572
H9 0.778 0.608 -2.421
H10 1.730 -0.626 1.290
H11 0.198 -1.231 0.657
H12 -1.316 1.357 1.137
H13 0.781 2.113 2.039
H14 -0.430 0.337 3.127

20.9 kcal/mol higher:
Positions:
C1 -0.832 -0.766 -1.606
C2 0.475 0.131 -1.499
N3 1.162 0.314 -0.542
C4 0.774 -0.341 0.789
Si5 -0.067 0.905 1.822
H6 -1.556 -0.370 -0.879
H7 -0.626 -1.702 -1.379
H8 -1.274 -0.688 -2.498
H9 0.782 0.604 -2.404
H10 1.722 -0.648 1.240
H11 0.165 -1.255 0.620
H12 -1.344 1.376 1.063
H13 0.819 2.120 2.094
H14 -0.427 0.280 3.129